Bonds broken and formed (calculated, isolated molecules, 298.15 K, bond dissociation enthalpies in kcal/mol, machine-learned potential, ±0.6 kcal/mol)

C#CCC(O)C(O)C(N)=O + methane, C -> acetamide, CC(N)=O + C#CCC(O)CO: ΔH 9.3 kcal/mol
  broken: C-C in C#CCC(O)C(O)C(N)=O 87.5, C-H in methane, C 104.7
  formed: C-C in acetamide, CC(N)=O 87.7, C-H in C#CCC(O)CO 95.2

Nc1ccncc1Cl + ammonia, N -> NCl + Nc1ccncc1: ΔH 30.6 kcal/mol
  broken: Cl-C in Nc1ccncc1Cl 98.4, N-H in ammonia, N 107.2
  formed: Cl-N in NCl 61.3, C-H in Nc1ccncc1 113.7

Cc1ccnnc1Cc1ncncn1 + water, O -> OCc1ncncn1 + Cc1ccnnc1: ΔH 15.7 kcal/mol
  broken: C-C in Cc1ccnnc1Cc1ncncn1 91.1, O-H in water, O 118.6
  formed: C-O in OCc1ncncn1 86.0, C-H in Cc1ccnnc1 108.0

O=[N+]([O-])c1ccc2cc(C(F)(F)F)oc2c1 + chlorine, ClCl -> hydrogen chloride, Cl + O=[N+]([O-])c1cc2oc(C(F)(F)F)cc2cc1Cl: ΔH -20.8 kcal/mol
  broken: H-C in O=[N+]([O-])c1ccc2cc(C(F)(F)F)oc2c1 116.1, Cl-Cl in chlorine, ClCl 57.8
  formed: H-Cl in hydrogen chloride, Cl 103.0, C-Cl in O=[N+]([O-])c1cc2oc(C(F)(F)F)cc2cc1Cl 91.7